Computed bond lengths and angles (isolated molecules, atoms numbered as in the SMILES, hydrogens last):

**Cc1ccc2cnoc2c1C[C@H](O)C=O**

| bond | length (Å) |
| --- | --- |
| C1-C2 | 1.504 |
| C2:C3 | 1.413 |
| C3:C4 | 1.382 |
| C4:C5 | 1.397 |
| C5:C6 | 1.430 |
| C6:N7 | 1.301 |
| N7:O8 | 1.409 |
| O8:C9 | 1.354 |
| C9:C10 | 1.394 |
| C10-C11 | 1.502 |
| C11-C12 | 1.537 |
| C12-O13 | 1.400 |
| C12-C14 | 1.511 |
| C14=O15 | 1.209 |
| C10:C2 | 1.396 |
| C9:C5 | 1.386 |

| angle | value (degrees) |
| --- | --- |
| C1-C2-C3 | 119.0 |
| C1-C2-C10 | 120.6 |
| C3-C2-C10 | 120.4 |
| C2-C3-C4 | 122.8 |
| C3-C4-C5 | 117.2 |
| C4-C5-C6 | 137.7 |
| C4-C5-C9 | 119.3 |
| C6-C5-C9 | 103.0 |
| C5-C6-N7 | 112.1 |
| C6-N7-O8 | 106.8 |
| N7-O8-C9 | 108.0 |
| O8-C9-C10 | 125.0 |
| O8-C9-C5 | 110.1 |
| C10-C9-C5 | 124.8 |

**O=[N+]([O-])OC/C=C\CO**

| bond | length (Å) |
| --- | --- |
| O1=N2 | 1.196 |
| N2-O3 | 1.210 |
| N2-O4 | 1.398 |
| O4-C5 | 1.452 |
| C5-C6 | 1.492 |
| C6=C7 | 1.336 |
| C7-C8 | 1.498 |
| C8-O9 | 1.419 |

| angle | value (degrees) |
| --- | --- |
| O1-N2-O3 | 129.1 |
| O1-N2-O4 | 113.2 |
| O3-N2-O4 | 117.7 |
| N2-O4-C5 | 113.4 |
| O4-C5-C6 | 110.5 |
| C5-C6-C7 | 126.0 |
| C6-C7-C8 | 127.0 |
| C7-C8-O9 | 110.5 |

**Cc1ccc(CC(=O)C(=O)O)cc1**

| bond | length (Å) |
| --- | --- |
| C1-C2 | 1.502 |
| C2:C3 | 1.394 |
| C3:C4 | 1.390 |
| C4:C5 | 1.392 |
| C5-C6 | 1.514 |
| C6-C7 | 1.500 |
| C7=O8 | 1.212 |
| C7-C9 | 1.540 |
| C9=O10 | 1.199 |
| C9-O11 | 1.330 |
| C5:C12 | 1.394 |
| C12:C13 | 1.389 |
| C13:C2 | 1.395 |

| angle | value (degrees) |
| --- | --- |
| C1-C2-C3 | 120.9 |
| C1-C2-C13 | 120.9 |
| C3-C2-C13 | 118.2 |
| C2-C3-C4 | 121.1 |
| C3-C4-C5 | 120.3 |
| C4-C5-C6 | 121.1 |
| C4-C5-C12 | 119.0 |
| C6-C5-C12 | 119.9 |
| C5-C6-C7 | 108.3 |
| C6-C7-O8 | 125.0 |
| C6-C7-C9 | 117.3 |
| O8-C7-C9 | 117.8 |
| C7-C9-O10 | 123.1 |
| C7-C9-O11 | 112.7 |